**Calculated bonds broken and formed (isolated molecules, 298.15 K, bond dissociation enthalpies in kcal/mol, machine-learned potential, ±0.6 kcal/mol)**

C=C(C=Cc1ccc(C#N)cc1)COC + hydrogen peroxide (OO) -> methyl hydroperoxide (COO) + C=C(C=Cc1ccc(C#N)cc1)CO; broken O-C in C=C(C=Cc1ccc(C#N)cc1)COC 74.0, O-O in hydrogen peroxide (OO) 50.1; formed O-O in methyl hydroperoxide (COO) 44.1, C-O in C=C(C=Cc1ccc(C#N)cc1)CO 82.4; ΔH 124.1 - 126.5 = -2.4 kcal/mol

C=CC1CCCCC1CC + chloromethane (CCl) -> propene (C=CC) + CCC1CCCCC1Cl; broken C-C in C=CC1CCCCC1CC 99.4, C-Cl in chloromethane (CCl) 83.6; formed C-C in propene (C=CC) 101.1, C-Cl in CCC1CCCCC1Cl 86.2; ΔH 183.0 - 187.3 = -4.3 kcal/mol